Computed positions (Å), displacements from the relaxed shape (Å), forces (meV/Å, ±9) and work on the way back, half of force times distance (meV), distorted molecules. Atoms in the order of the SMILES, hydrogens last

## CO[C@](O)(Br)CCC#N

{"atoms": ["C", "O", "C", "O", "Br", "C", "C", "C", "N", "H", "H", "H", "H", "H", "H", "H", "H"],
 "positions": [[2.119, -0.265, -1.402], [0.813, -0.469, -0.771], [0.364, 0.671, 0.036], [0.683, 1.817, -0.508], [1.42, 0.577, 1.75], [-1.112, 0.548, 0.229], [-1.458, -0.924, 0.813], [-2.845, -1.07, 1.023], [-4.075, -1.007, 1.191], [2.893, -0.222, -0.478], [2.195, 0.536, -2.03], [2.278, -1.276, -1.738], [1.676, 2.208, -0.268], [-1.678, 0.698, -0.666], [-1.293, 1.211, 0.976], [-1.139, -1.746, 0.074], [-0.935, -1.207, 1.705]],
 "displacements": [[-0.026, 0.082, -0.111], [-0.012, -0.045, -0.004], [-0.055, 0.055, 0.022], [0.023, -0.048, 0.008], [0.01, 0.046, -0.038], [-0.051, 0.068, -0.053], [-0.01, -0.014, 0.036], [0.042, -0.076, 0.002], [-0.048, 0.034, -0.015], [0.024, 0.033, 0.003], [-0.042, 0.047, -0.048], [-0.03, 0.002, 0.084], [0.117, 0.073, 0.045], [-0.118, 0.002, -0.002], [0.057, -0.032, -0.024], [0.034, -0.082, 0.031], [-0.011, -0.066, 0.002]],
 "forces": [[460.0, -3204.0, 5732.0], [-122.0, 2080.0, 334.0], [1747.0, -3383.0, -1202.0], [3602.0, 4259.0, -473.0], [-320.0, -194.0, 358.0], [833.0, -4060.0, 488.0], [1787.0, -330.0, -2577.0], [-9029.0, 774.0, 1283.0], [7278.0, -569.0, -1000.0], [-1396.0, 472.0, -2120.0], [4.0, 1758.0, -1786.0], [331.0, 137.0, -1118.0], [-3935.0, -2014.0, -735.0], [-33.0, 298.0, -488.0], [-1295.0, 2143.0, 1935.0], [-370.0, 1403.0, 749.0], [462.0, 429.0, 620.0]],
 "work": [[455.0], [47.0], [154.0], [63.0], [13.0], [172.0], [53.0], [218.0], [177.0], [12.0], [-84.0], [52.0], [320.0], [-3.0], [94.0], [52.0], [16.0]]}

Sum of the work: 1812 meV. Energy above the relaxed shape: 1914 meV

## N=C(Cc1ccc(N)cc1)C(N)=O

{"atoms": ["N", "C", "C", "C", "C", "C", "C", "N", "C", "C", "C", "N", "O", "H", "H", "H", "H", "H", "H", "H", "H", "H", "H", "H"],
 "positions": [[2.132, 0.732, -0.327], [1.958, -0.484, -0.657], [0.681, -1.284, -0.565], [-0.473, -0.496, -0.024], [-0.736, -0.45, 1.344], [-1.776, 0.314, 1.856], [-2.59, 1.061, 1.003], [-3.601, 1.876, 1.516], [-2.33, 1.028, -0.368], [-1.322, 0.264, -0.654], [3.152, -1.244, -1.206], [4.276, -0.509, -1.296], [3.055, -2.415, -1.527], [1.264, 1.133, 0.028], [0.885, -2.163, 0.048], [0.464, -1.674, -1.561], [-0.119, -1.025, 2.023], [-1.96, 0.332, 2.922], [-4.346, 2.067, 0.868], [-3.961, 1.577, 2.407], [-2.947, 1.606, -1.043], [-1.105, 0.247, -1.935], [5.113, -0.936, -1.643], [4.251, 0.448, -0.994]],
 "displacements": [[0.0, 0.0, 0.0], [0.0, 0.0, 0.0], [0.0, 0.0, 0.0], [0.0, 0.0, 0.0], [0.0, 0.0, 0.0], [0.0, 0.0, 0.0], [0.0, 0.0, 0.0], [0.0, 0.0, 0.0], [0.0, 0.0, 0.0], [-0.035, 0.004, 0.213], [0.0, 0.0, 0.0], [0.0, 0.0, 0.0], [0.0, 0.0, 0.0], [0.0, 0.0, 0.0], [0.0, 0.0, 0.0], [0.0, 0.0, 0.0], [0.0, 0.0, 0.0], [0.0, 0.0, 0.0], [0.0, 0.0, 0.0], [0.0, 0.0, 0.0], [0.0, 0.0, 0.0], [0.0, 0.0, 0.0], [0.0, 0.0, 0.0], [0.0, 0.0, 0.0]],
 "forces": [[0.0, -44.0, -10.0], [15.0, 53.0, 5.0], [-204.0, 204.0, -280.0], [1989.0, -2044.0, 3820.0], [390.0, -426.0, 904.0], [66.0, -71.0, 83.0], [-743.0, 557.0, 495.0], [20.0, -106.0, 120.0], [-3223.0, 2195.0, 2987.0], [2101.0, -260.0, -11422.0], [-18.0, 22.0, 0.0], [-17.0, -15.0, 7.0], [-3.0, -15.0, 3.0], [-17.0, 21.0, 7.0], [-59.0, 27.0, 35.0], [-22.0, 14.0, -31.0], [-28.0, 2.0, 142.0], [3.0, 0.0, -13.0], [-1.0, 9.0, -2.0], [-7.0, 42.0, 2.0], [299.0, -212.0, -194.0], [-548.0, 37.0, 3345.0], [7.0, -5.0, -2.0], [2.0, 13.0, 0.0]],
 "work": [[0.0], [0.0], [0.0], [0.0], [0.0], [0.0], [0.0], [0.0], [0.0], [1254.0], [0.0], [0.0], [0.0], [0.0], [0.0], [0.0], [0.0], [0.0], [0.0], [0.0], [0.0], [0.0], [0.0], [0.0]]}

Sum of the work: 1254 meV. Energy above the relaxed shape: 1384 meV

## O=C1[C@@H](Br)CC[C@H]1[SiH3]

{"atoms": ["O", "C", "C", "Br", "C", "C", "C", "Si", "H", "H", "H", "H", "H", "H", "H", "H", "H"],
 "positions": [[1.907, -1.67, -0.46], [0.636, -1.103, -0.048], [-0.728, -1.63, 0.111], [-0.899, -1.591, 2.09], [-1.637, -0.738, -0.428], [-1.058, 0.711, -0.229], [0.471, 0.711, -0.393], [1.605, 1.622, 0.498], [-0.635, -2.547, -0.066], [-1.68, -0.968, -1.459], [-2.654, -0.696, -0.106], [-1.373, 0.957, 0.785], [-1.382, 1.226, -0.97], [0.818, 0.641, -1.434], [1.294, 3.043, 0.215], [3.152, 1.261, 0.345], [1.221, 1.192, 2.095]],
 "displacements": [[0.072, -0.068, -0.18], [-0.146, -0.08, 0.16], [-0.168, 0.05, 0.003], [-0.195, 0.09, 0.032], [-0.056, 0.006, 0.077], [-0.081, 0.058, 0.066], [-0.067, 0.258, 0.079], [-0.008, 0.056, -0.102], [-0.037, 0.173, 0.128], [-0.049, -0.002, 0.116], [-0.078, 0.163, -0.022], [-0.165, -0.038, 0.07], [-0.001, -0.159, 0.021], [-0.019, 0.018, 0.077], [0.035, 0.075, -0.086], [0.112, -0.083, 0.028], [-0.096, -0.093, 0.078]],
 "forces": [[-8254.0, 2606.0, 2960.0], [8901.0, 1613.0, -4112.0], [2741.0, 3746.0, 4700.0], [83.0, -131.0, 351.0], [-1457.0, 3453.0, -1941.0], [2564.0, -3663.0, 3801.0], [-2423.0, -6665.0, -1464.0], [2995.0, 1021.0, 4977.0], [-415.0, -7690.0, -1836.0], [-85.0, 21.0, -1533.0], [-510.0, -601.0, 629.0], [124.0, 784.0, -296.0], [-2889.0, 3983.0, -4103.0], [-566.0, 79.0, -60.0], [336.0, 38.0, 163.0], [-1794.0, 434.0, -149.0], [645.0, 973.0, -2083.0]],
 "work": [[652.0], [1043.0], [130.0], [8.0], [24.0], [85.0], [836.0], [237.0], [775.0], [87.0], [36.0], [35.0], [358.0], [-4.0], [0.0], [121.0], [157.0]]}

Sum of the work: 4581 meV. Energy above the relaxed shape: 5053 meV

## CC(C)(C)CCOC=O

{"atoms": ["C", "C", "C", "C", "C", "C", "O", "C", "O", "H", "H", "H", "H", "H", "H", "H", "H", "H", "H", "H", "H", "H", "H"],
 "positions": [[1.127, 1.258, 1.2], [0.023, 0.238, 0.965], [-1.178, 0.596, 1.879], [0.5, -1.19, 1.275], [-0.455, 0.275, -0.504], [0.594, -0.014, -1.563], [-0.017, 0.109, -2.872], [-0.657, -0.96, -3.306], [-0.718, -2.003, -2.726], [1.387, 1.253, 2.242], [0.819, 2.222, 0.896], [2.012, 0.966, 0.609], [-0.852, 0.55, 2.907], [-2.005, -0.125, 1.658], [-1.543, 1.559, 1.639], [0.742, -1.238, 2.31], [-0.297, -1.912, 1.076], [1.383, -1.465, 0.738], [-1.305, -0.389, -0.654], [-0.929, 1.26, -0.711], [0.962, -0.988, -1.458], [1.382, 0.751, -1.527], [-1.052, -0.787, -4.327]],
 "displacements": [[-0.013, 0.032, 0.004], [0.014, 0.01, 0.009], [-0.01, 0.01, 0.018], [0.015, -0.006, -0.023], [0.03, -0.023, -0.009], [0.027, -0.019, -0.017], [-0.011, -0.01, -0.005], [-0.025, 0.01, 0.011], [0.028, 0.01, 0.008], [-0.03, 0.016, -0.009], [-0.016, -0.014, -0.021], [-0.022, -0.006, -0.017], [0.02, 0.0, -0.004], [-0.011, -0.014, -0.06], [-0.012, -0.032, -0.008], [-0.002, 0.009, -0.046], [-0.002, 0.006, -0.018], [0.012, -0.002, 0.011], [-0.003, 0.026, -0.031], [-0.04, -0.036, -0.024], [-0.02, 0.006, -0.024], [0.015, 0.012, 0.01], [-0.021, -0.016, -0.011]],
 "forces": [[601.0, -1592.0, -539.0], [-682.0, -290.0, -521.0], [263.0, -1879.0, -1087.0], [-834.0, 606.0, -25.0], [-768.0, 1013.0, 75.0], [-813.0, 1711.0, 121.0], [347.0, 785.0, 147.0], [230.0, -206.0, -791.0], [-339.0, -579.0, 221.0], [264.0, 163.0, 465.0], [-313.0, 1123.0, -234.0], [-167.0, 279.0, 357.0], [-218.0, -50.0, 345.0], [589.0, 470.0, 539.0], [-313.0, 1151.0, -111.0], [219.0, -206.0, 997.0], [139.0, 58.0, -48.0], [478.0, -141.0, -500.0], [135.0, -513.0, 177.0], [621.0, -213.0, 73.0], [751.0, -1299.0, 84.0], [-204.0, -448.0, -244.0], [13.0, 56.0, 500.0]],
 "work": [[30.0], [9.0], [20.0], [8.0], [24.0], [28.0], [6.0], [8.0], [7.0], [5.0], [3.0], [2.0], [3.0], [23.0], [16.0], [24.0], [0.0], [0.0], [10.0], [9.0], [12.0], [5.0], [3.0]]}

Sum of the work: 255 meV. Energy above the relaxed shape: 252 meV